**Conformers (computed, isolated molecules, atoms numbered as in the SMILES, hydrogens last, from a machine-learned potential, ±0.1 kcal/mol)**

CSc1cccc(/C=C/c2ccco2)c1:

| conformer | shape | energy above the lowest (kcal/mol) |
| --- | --- | --- |
| 1 | C1-S2-C3-C4 178°; C6-C7-C8-C9 167°; C8-C9-C10-C11 177° | 0.00 |
| 2 | C1-S2-C3-C4 -180°; C6-C7-C8-C9 12°; C8-C9-C10-C11 -178° | 0.06 |
| 3 | C1-S2-C3-C4 0°; C6-C7-C8-C9 171°; C8-C9-C10-C11 179° | 0.12 |
| 4 | C1-S2-C3-C4 -58°; C6-C7-C8-C9 -175°; C8-C9-C10-C11 -179° | 0.92 |
| 5 | C1-S2-C3-C4 111°; C6-C7-C8-C9 176°; C8-C9-C10-C11 180° | 1.07 |

N#Cc1ccc(C2CC2)c(O)c1:

| conformer | shape | energy above the lowest (kcal/mol) |
| --- | --- | --- |
| 1 | C5-C6-C7-C8 113°; C6-C10-O11-H20 7° | 0.00 |
| 2 | C5-C6-C7-C8 21°; C6-C10-O11-H20 -180° | 1.82 |
| 3 | C5-C6-C7-C8 -143°; C6-C10-O11-H20 2° | 4.61 |

O=[N+]([O-])[C@@H]1CCCN1:

| conformer | shape | energy above the lowest (kcal/mol) |
| --- | --- | --- |
| 1 | O1-N2-C4-C5 113° | 0.00 |
| 2 | O1-N2-C4-C5 123° | 0.02 |
| 3 | O1-N2-C4-C5 -127° | 2.41 |
| 4 | O1-N2-C4-C5 -145° | 2.46 |

C[Si](C)(C)/C(O)=C/C(=O)Cc1ccccc1:

| conformer | shape | energy above the lowest (kcal/mol) |
| --- | --- | --- |
| 1 | C1-Si2-C5-O6 180°; Si2-C5-O6-H26 -180°; C5-C7-C8-O9 1°; C7-C8-C10-C11 64°; C8-C10-C11-C12 64°; hydrogen bond O6-H···O9 1.69 Å | 0.00 |
| 2 | C1-Si2-C5-O6 63°; Si2-C5-O6-H26 -180°; C5-C7-C8-O9 1°; C7-C8-C10-C11 76°; C8-C10-C11-C12 -117°; hydrogen bond O6-H···O9 1.69 Å | 0.06 |
| 3 | C1-Si2-C5-O6 -61°; Si2-C5-O6-H26 -180°; C5-C7-C8-O9 0°; C7-C8-C10-C11 41°; C8-C10-C11-C12 74°; hydrogen bond O6-H···O9 1.69 Å | 0.09 |
| 4 | C1-Si2-C5-O6 176°; Si2-C5-O6-H26 -180°; C5-C7-C8-O9 -1°; C7-C8-C10-C11 37°; C8-C10-C11-C12 75°; hydrogen bond O6-H···O9 1.68 Å | 0.13 |
| 5 | C1-Si2-C5-O6 -177°; Si2-C5-O6-H26 180°; C5-C7-C8-O9 0°; C7-C8-C10-C11 -24°; C8-C10-C11-C12 -75°; hydrogen bond O6-H···O9 1.67 Å | 0.19 |

C[Si](C)(C)/C(O)=C\C(=O)Cc1ccccc1:

| conformer | shape | energy above the lowest (kcal/mol) |
| --- | --- | --- |
| 1 | C1-Si2-C5-O6 -2°; Si2-C5-O6-H26 1°; C5-C7-C8-O9 3°; C7-C8-C10-C11 73°; C8-C10-C11-C12 -114° | 0.00 |
| 2 | C1-Si2-C5-O6 112°; Si2-C5-O6-H26 0°; C5-C7-C8-O9 2°; C7-C8-C10-C11 65°; C8-C10-C11-C12 -115° | 0.03 |
| 3 | C1-Si2-C5-O6 -2°; Si2-C5-O6-H26 179°; C5-C7-C8-O9 3°; C7-C8-C10-C11 64°; C8-C10-C11-C12 58° | 0.67 |

CC(=O)C[C@@H]1C[N@@]1CC(C)=O:

| conformer | shape | energy above the lowest (kcal/mol) |
| --- | --- | --- |
| 1 | C1-C2-C4-C5 -177°; C2-C4-C5-C6 155°; C6-N7-C8-C9 163°; N7-C8-C9-C10 29° | 0.00 |
| 2 | C1-C2-C4-C5 -171°; C2-C4-C5-C6 149°; C6-N7-C8-C9 -93°; N7-C8-C9-C10 -33° | 0.09 |
| 3 | C1-C2-C4-C5 -93°; C2-C4-C5-C6 146°; C6-N7-C8-C9 -90°; N7-C8-C9-C10 -32° | 0.90 |
| 4 | C1-C2-C4-C5 60°; C2-C4-C5-C6 145°; C6-N7-C8-C9 152°; N7-C8-C9-C10 61° | 1.02 |